Computed reaction energies (gas phase, 298.15 K, machine-learned potential, ±0.03 eV)

reaction	heat of reaction (eV)
COCOC(=O)c1cccc(N)c1 + methane, C ⇌ COCOC=O + Cc1cccc(N)c1	0.479
C#CCC(CCC#N)OC(C)=O + hydrogen, [H][H] ⇌ C=CCC(CCC#N)OC(C)=O	-1.756
CC#CC=CCC=O + hydroxylamine, NO ⇌ CC#CC=CCC=NO + water, O	-0.551
NCc1cccc(S)c1 + chlorine, ClCl ⇌ NCc1cccc(S)c1Cl + hydrogen chloride, Cl	-1.296